Geometry and vibrations, computed (gas phase, Å, at the energy minimum)

NC[C@@H](O)[C@H](O)C1CC1, C6H13NO2

22
NC[C@@H](O)[C@H](O)C1CC1 C6H13NO2
C 0.517 0.360 0.708
C -1.733 0.561 1.942
O 1.374 0.700 1.783
H -1.538 1.622 1.971
C -0.707 -0.298 1.267
C 0.524 -0.854 -1.544
H 1.099 -1.596 -2.096
H -0.539 -1.277 1.697
C 1.281 -0.540 -0.262
H 0.314 0.121 -3.339
H 1.518 -1.467 0.263
H -2.232 0.164 2.812
O 2.520 0.075 -0.585
H -0.324 0.941 -2.092
H -2.068 0.592 -0.252
H 0.214 1.276 0.179
H -2.742 -0.880 0.577
H 2.319 0.636 -1.347
C -2.039 -0.062 0.609
N 0.454 0.357 -2.368
H 2.238 0.854 1.386
H -0.451 -1.286 -1.308

Vibrational wavenumbers, cm⁻¹: 64, 82, 140, 165, 242, 258, 276, 300, 363, 413, 486, 501, 522, 622, 665, 780, 833, 843, 883, 902, 942, 946, 969, 1048, 1052, 1067, 1076, 1122, 1123, 1136, 1167, 1202, 1219, 1226, 1265, 1292, 1325, 1350, 1360, 1409, 1414, 1446, 1472, 1476, 1503, 1522, 1662, 2955, 3042, 3064, 3102, 3137, 3152, 3160, 3226, 3245, 3523, 3609, 3706, 3773
Zero-point energy: 5.320 eV
Entropy at 298.15 K (vibrations below 60 cm^-1 counted as 60): 403.7 J/(mol K)
Rotational constants (GHz): 2.257, 1.238, 0.904

C=C[C@@H](OC/C=C/CO)c1ccc(N)cc1, C13H17NO2

33
C=C[C@@H](OC/C=C/CO)c1ccc(N)cc1 C13H17NO2
C 0.807 -2.203 1.518
H 3.670 -1.297 -1.912
C -0.711 0.322 0.679
C -3.081 0.477 2.361
H 1.767 0.735 -1.615
O -0.549 -1.862 1.774
C 0.043 1.485 0.593
H 0.587 1.835 1.462
C 2.650 -0.990 -1.688
H -3.994 0.498 2.939
H -0.659 1.947 -3.751
H -2.213 -1.057 3.499
H 0.875 -3.265 1.755
H 2.922 -0.800 0.491
C -2.102 -0.370 2.668
C 1.222 -1.965 0.100
H 1.470 -1.658 2.200
C -0.779 -0.467 1.961
H -2.995 1.168 1.533
H -0.002 -0.081 2.637
H 1.975 -1.544 -2.348
C -0.541 1.762 -1.736
C -1.396 -0.106 -0.459
H 0.582 -2.400 -0.662
H -1.844 0.246 -2.525
O 2.601 0.405 -1.966
C -1.310 0.595 -1.651
H -1.985 -1.012 -0.410
H 0.726 3.107 -0.641
C 0.131 2.204 -0.596
H 0.332 3.062 -3.023
C 2.296 -1.266 -0.264
N -0.493 2.495 -2.922

Vibrational wavenumbers, cm⁻¹: 20, 51, 64, 86, 96, 104, 134, 146, 180, 194, 222, 254, 281, 345, 364, 376, 410, 414, 419, 452, 468, 499, 530, 574, 583, 636, 648, 665, 746, 817, 825, 835, 843, 863, 928, 950, 953, 967, 979, 990, 996, 1016, 1025, 1033, 1041, 1093, 1095, 1099, 1129, 1144, 1160, 1196, 1220, 1233, 1272, 1304, 1310, 1314, 1320, 1324, 1354, 1354, 1369, 1386, 1404, 1434, 1450, 1473, 1492, 1515, 1558, 1632, 1658, 1675, 1691, 1724, 2960, 3002, 3016, 3081, 3091, 3142, 3148, 3149, 3166, 3168, 3171, 3182, 3192, 3242, 3564, 3665, 3762
Zero-point energy: 7.570 eV
Entropy at 298.15 K (vibrations below 60 cm^-1 counted as 60): 534.7 J/(mol K)
Rotational constants (GHz): 0.651, 0.477, 0.315

O=C(Oc1cccc(CNc2ccnnc2)c1)c1ccccc1, C18H15N3O2

38
O=C(Oc1cccc(CNc2ccnnc2)c1)c1ccccc1 C18H15N3O2
H 0.502 2.786 -0.297
H -2.694 2.568 -3.168
C -1.684 -1.923 2.908
H 3.517 -1.447 0.697
C -0.743 -2.290 1.946
C -0.507 2.945 -0.645
C 1.924 1.046 -1.808
H 1.644 3.058 -2.453
H 1.724 1.887 -3.759
O 0.952 -1.700 0.419
C 1.136 0.115 -1.146
O -0.054 -0.038 1.572
C -2.294 -4.234 3.181
N -2.740 3.700 -0.117
C -1.358 -4.601 2.220
N -3.144 3.354 -1.346
C -0.579 -3.631 1.600
C 1.730 -0.757 -0.246
C -1.467 3.493 0.202
H -1.234 -5.640 1.953
H 0.149 -3.906 0.853
C 3.092 -0.751 -0.010
H 4.947 0.195 -0.521
C -2.457 -2.896 3.525
H -0.496 1.981 -3.790
C 1.321 2.057 -2.761
C 3.300 1.072 -1.574
H 3.917 1.801 -2.084
C -0.927 2.586 -1.915
H -3.187 -2.612 4.270
H -2.897 -4.992 3.662
H 0.069 0.084 -1.305
C -2.286 2.824 -2.197
C 3.880 0.172 -0.692
H -1.794 -0.877 3.155
C 0.056 -1.208 1.322
N -0.119 1.999 -2.859
H -1.200 3.782 1.209

Vibrational wavenumbers, cm⁻¹: 13, 18, 23, 37, 51, 58, 72, 138, 165, 170, 190, 224, 248, 267, 300, 318, 390, 402, 410, 416, 445, 452, 464, 503, 532, 548, 574, 584, 624, 656, 674, 688, 697, 705, 716, 757, 758, 789, 814, 840, 845, 862, 867, 898, 913, 930, 959, 961, 981, 990, 1001, 1003, 1015, 1018, 1019, 1023, 1046, 1059, 1087, 1092, 1107, 1116, 1129, 1174, 1176, 1184, 1195, 1211, 1257, 1286, 1296, 1305, 1312, 1336, 1343, 1350, 1353, 1375, 1408, 1475, 1482, 1486, 1488, 1524, 1530, 1531, 1615, 1633, 1634, 1645, 1652, 1660, 1792, 2997, 3087, 3154, 3172, 3186, 3190, 3197, 3198, 3206, 3213, 3215, 3215, 3215, 3222, 3641
Zero-point energy: 8.088 eV
Entropy at 298.15 K (vibrations below 60 cm^-1 counted as 60): 595.0 J/(mol K)
Rotational constants (GHz): 0.338, 0.171, 0.125